Tautomeric equilibria (computed, gas phase, 298.15 K, machine-learned potential, ±1.7 kJ/mol)

{"tautomer_a": "COC(=O)C(C)CSC", "tautomer_b": "COC(O)=C(C)CSC", "delta_h_a_to_b_kj_per_mol": 109, "delta_g_a_to_b_kj_per_mol": 106}